Computed effects of one substituent (isolated molecules, 298.15 K, ±2 kJ/mol):

Deprotonation enthalpy:

substituent	molecule	product	deprotonation enthalpy (kJ/mol)
nitro	C#CCS(=O)(=O)NC[N+](=O)[O-]	C#CCS(=O)(=O)N[CH-][N+](=O)[O-]	1413
formyl	C#CCS(=O)(=O)NCC=O	C#CCS(=O)(=O)N[CH-]C=O	1419
acetyl	C#CCS(=O)(=O)NCC(C)=O	C#CCS(=O)(=O)N[CH-]C(C)=O	1432
carboxy	C#CCS(=O)(=O)NCC(=O)O	C#CCS(=O)(=O)N[CH-]C(=O)O	1445
cyano	C#CCS(=O)(=O)NCC#N	C#CCS(=O)(=O)N[CH-]C#N	1462
methoxycarbonyl	C#CCS(=O)(=O)NCC(=O)OC	C#CCS(=O)(=O)N[CH-]C(=O)OC	1465
carbamoyl	C#CCS(=O)(=O)NCC(N)=O	C#CCS(=O)(=O)N[CH-]C(N)=O	1468
methylsulfonyl	C#CCS(=O)(=O)NCS(C)(=O)=O	C#CCS(=O)(=O)N[CH-]S(C)(=O)=O	1469

substituent	molecule	product	deprotonation enthalpy (kJ/mol)
bromo	O=C(O)CC(=O)Br	O=C(O)[CH-]C(=O)Br	1331
formyl	O=CC(=O)CC(=O)O	O=CC(=O)[CH-]C(=O)O	1336
difluoromethyl	O=C(O)CC(=O)C(F)F	O=C(O)[CH-]C(=O)C(F)F	1337
chloro	O=C(O)CC(=O)Cl	O=C(O)[CH-]C(=O)Cl	1339
4-(trifluoromethyl)phenyl	O=C(O)CC(=O)c1ccc(C(F)(F)F)cc1	O=C(O)[CH-]C(=O)c1ccc(C(F)(F)F)cc1	1340
4-pyridyl	O=C(O)CC(=O)c1ccncc1	O=C(O)[CH-]C(=O)c1ccncc1	1341
hydroxymethyl	O=C(O)CC(=O)CO	O=C(O)[CH-]C(=O)CO	1354
fluoro	O=C(O)CC(=O)F	O=C(O)[CH-]C(=O)F	1358
dimethylphosphino	CP(C)C(=O)CC(=O)O	CP(C)C(=O)[CH-]C(=O)O	1361
fluoromethyl	O=C(O)CC(=O)CF	O=C(O)[CH-]C(=O)CF	1361
2-thienyl	O=C(O)CC(=O)c1cccs1	O=C(O)[CH-]C(=O)c1cccs1	1365
trimethylsilyl	C[Si](C)(C)C(=O)CC(=O)O	C[Si](C)(C)C(=O)[CH-]C(=O)O	1365
acetamido	CC(=O)NC(=O)CC(=O)O	CC(=O)NC(=O)[CH-]C(=O)O	1368
H	O=CCC(=O)O	O=C[CH-]C(=O)O	1372
isopropyl	CC(C)C(=O)CC(=O)O	CC(C)C(=O)[CH-]C(=O)O	1379
carboxy	O=C(O)CC(=O)C(=O)O	O=C(O)[CH-]C(=O)C(=O)O	1380
methyl	CC(=O)CC(=O)O	CC(=O)[CH-]C(=O)O	1383
cyclopropyl	O=C(O)CC(=O)C1CC1	O=C(O)[CH-]C(=O)C1CC1	1384
4-aminophenyl	Nc1ccc(C(=O)CC(=O)O)cc1	Nc1ccc(C(=O)[CH-]C(=O)O)cc1	1386
hydroxy	O=C(O)CC(=O)O	O=C(O)[CH-]C(=O)O	1390

Proton affinity:

substituent	molecule	product	proton affinity (kJ/mol)
carbamoyl	N#CC(Cc1ccncc1)C(N)=O	[NH+]#CC(Cc1ccncc1)C(N)=O	784
amino	N#CC(N)Cc1ccncc1	[NH+]#CC(N)Cc1ccncc1	791
H	N#CCCc1ccncc1	[NH+]#CCCc1ccncc1	792
propargyl	C#CCC(C#N)Cc1ccncc1	C#CCC(C#[NH+])Cc1ccncc1	798
propynyl	CC#CC(C#N)Cc1ccncc1	CC#CC(C#[NH+])Cc1ccncc1	801
cyclobutyl	N#CC(Cc1ccncc1)C1CCC1	[NH+]#CC(Cc1ccncc1)C1CCC1	810